## Bond lengths and angles, calculated (isolated molecules, atoms numbered as in the SMILES, hydrogens last)

### C=C[C@H](S)OC(C)=O

bond: length (Å)
C1=C2: 1.330
C2-C3: 1.493
C3-S4: 1.816
C3-O5: 1.426
O5-C6: 1.350
C6-C7: 1.497
C6=O8: 1.204

angle: value (degrees)
C1-C2-C3: 124.9
C2-C3-S4: 108.2
C2-C3-O5: 109.0
S4-C3-O5: 112.3
C3-O5-C6: 115.5
O5-C6-C7: 110.8
O5-C6-O8: 123.4
C7-C6-O8: 125.8

### O=C(O)[C@H](O)C(=O)COc1ccccc1

bond: length (Å)
O1=C2: 1.198
C2-O3: 1.331
C2-C4: 1.539
C4-O5: 1.403
C4-C6: 1.525
C6=O7: 1.210
C6-C8: 1.515
C8-O9: 1.407
O9-C10: 1.370
C10:C11: 1.395
C11:C12: 1.384
C12:C13: 1.395
C13:C14: 1.385
C14:C15: 1.396
C15:C10: 1.391

angle: value (degrees)
O1-C2-O3: 123.6
O1-C2-C4: 122.8
O3-C2-C4: 113.5
C2-C4-O5: 110.9
C2-C4-C6: 109.0
O5-C4-C6: 109.8
C4-C6-O7: 118.5
C4-C6-C8: 118.8
O7-C6-C8: 122.6
C6-C8-O9: 112.5
C8-O9-C10: 117.1
O9-C10-C11: 115.1
O9-C10-C15: 124.5
C11-C10-C15: 120.4

### O=C([C@H]1CCOC1)[C@@]12CCCC[C@H]1CCCC2

bond: length (Å)
O1=C2: 1.214
C2-C3: 1.522
C3-C4: 1.547
C4-C5: 1.533
C5-O6: 1.419
O6-C7: 1.413
C2-C8: 1.529
C8-C9: 1.538
C9-C10: 1.526
C10-C11: 1.525
C11-C12: 1.526
C12-C13: 1.527
C13-C14: 1.527
C14-C15: 1.526
C15-C16: 1.525
C16-C17: 1.526
C7-C3: 1.541
C13-C8: 1.543
C17-C8: 1.539

angle: value (degrees)
O1-C2-C3: 118.4
O1-C2-C8: 123.4
C3-C2-C8: 118.2
C2-C3-C4: 112.2
C2-C3-C7: 111.2
C4-C3-C7: 102.4
C3-C4-C5: 103.6
C4-C5-O6: 105.4
C5-O6-C7: 104.5
O6-C7-C3: 105.2
C2-C8-C9: 108.0
C2-C8-C13: 113.5
C2-C8-C17: 108.2
C9-C8-C13: 108.5

### C[Si](C)(C)CN=C=O

bond: length (Å)
C1-Si2: 1.866
Si2-C3: 1.865
Si2-C4: 1.863
Si2-C5: 1.894
C5-N6: 1.450
N6=C7: 1.199
C7=O8: 1.175

angle: value (degrees)
C1-Si2-C3: 110.6
C1-Si2-C4: 111.1
C1-Si2-C5: 107.7
C3-Si2-C4: 110.7
C3-Si2-C5: 108.1
C4-Si2-C5: 108.5
Si2-C5-N6: 111.7
C5-N6-C7: 138.2
N6-C7-O8: 173.3

### N#Cc1ccc(CC(=O)C(=O)CBr)cc1

bond: length (Å)
N1#C2: 1.158
C2-C3: 1.435
C3:C4: 1.395
C4:C5: 1.388
C5:C6: 1.394
C6-C7: 1.510
C7-C8: 1.509
C8=O9: 1.208
C8-C10: 1.537
C10=O11: 1.208
C10-C12: 1.502
C12-Br13: 1.944
C6:C14: 1.395
C14:C15: 1.386
C15:C3: 1.396

angle: value (degrees)
N1-C2-C3: 179.9
C2-C3-C4: 119.9
C2-C3-C15: 119.9
C4-C3-C15: 120.2
C3-C4-C5: 119.7
C4-C5-C6: 120.5
C5-C6-C7: 120.9
C5-C6-C14: 119.4
C7-C6-C14: 119.6
C6-C7-C8: 108.0
C7-C8-O9: 124.7
C7-C8-C10: 116.2
O9-C8-C10: 119.1
C8-C10-O11: 120.1